Computed heats of reaction (gas phase, 298.15 K, ±0.6 kcal/mol):

reaction,type,ΔH (kcal/mol)
CC(N)(O)CC(=O)O -> CC(C)(N)O + O=C=O,loss of carbon dioxide,-4.4
O=[N+]([O-])C=COP(=O)(O)O + O -> O=[N+]([O-])C(O)COP(=O)(O)O,addition of water to the C=C bond,-20.7
COC(=O)C1CCC(=O)C(Cl)C1 + ClCl -> COC(=O)C1CC(Cl)C(=O)C(Cl)C1 + Cl,chlorination of a saturated carbon,-26.6